## Calculated electron affinities of radicals (gas phase, 298.15 K, ±2 kJ/mol)

radical,anion,electron affinity (kJ/mol)
CS(=O)(=O)c1cc2ccc([NH])cc2o1,CS(=O)(=O)c1cc2ccc([NH-])cc2o1,227
[CH2]S(=O)(=O)c1cc2ccc(N)cc2o1,[CH2-]S(=O)(=O)c1cc2ccc(N)cc2o1,243
[CH2]S(=O)(=O)c1cc2ccc(C3CC3)cc2o1,[CH2-]S(=O)(=O)c1cc2ccc(C3CC3)cc2o1,253
[CH2]S(=O)(=O)c1cc2ccc(F)cc2o1,[CH2-]S(=O)(=O)c1cc2ccc(F)cc2o1,265
[CH2]S(=O)(=O)c1cc2ccc(Br)cc2o1,[CH2-]S(=O)(=O)c1cc2ccc(Br)cc2o1,271
[CH2]S(=O)(=O)c1cc2ccc(C#N)cc2o1,[CH2-]S(=O)(=O)c1cc2ccc(C#N)cc2o1,292
[CH2]S(=O)(=O)c1cc2ccc([N+](=O)[O-])cc2o1,[CH2-]S(=O)(=O)c1cc2ccc([N+](=O)[O-])cc2o1,296